Calculated positions (Å) and forces (eV/Å, ±0.009), a distorted molecule. Atoms in the order of the SMILES, hydrogens last

## CC(=O)[C@H]1CC[C@@H]1OC(F)(F)F

Energy above the relaxed shape: 0.408 eV

atom x y z Fx Fy Fz
C1 -1.894 1.813 0.779 -0.749 -2.376 2.562
C2 -0.841 0.790 1.101 2.262 -1.183 1.108
O3 -0.677 0.164 2.158 -1.239 1.212 -1.301
C4 0.267 0.556 0.065 -1.059 1.919 -1.023
C5 1.715 0.860 0.448 1.248 0.498 1.352
C6 2.178 -0.385 -0.347 0.335 0.506 -0.379
C7 0.750 -0.839 -0.212 -0.919 -0.951 -0.841
O8 0.223 -1.466 -1.414 0.372 0.268 0.739
C9 -0.984 -2.010 -1.278 0.274 -0.577 -1.225
F10 -1.289 -2.561 -2.453 -0.307 0.389 -0.130
F11 -1.034 -2.985 -0.403 0.110 -0.635 1.097
F12 -1.935 -1.145 -0.937 -0.243 0.453 -0.026
H13 -2.559 1.884 1.653 0.120 0.069 -0.460
H14 -1.474 2.730 0.586 1.105 2.098 -0.577
H15 -2.422 1.460 -0.061 -0.743 -0.256 -1.103
H16 0.041 1.135 -0.867 0.126 -0.785 0.484
H17 1.899 0.747 1.527 -0.267 -0.165 -0.313
H18 2.152 1.821 0.179 -0.225 -0.044 -0.232
H19 2.962 -1.027 0.071 -0.229 0.261 -0.247
H20 2.394 -0.074 -1.388 -0.056 -0.444 0.540
H21 0.568 -1.451 0.667 0.083 -0.260 -0.025